## Reaction enthalpies from bond strengths, calculated (isolated molecules, 298.15 K, bond dissociation enthalpies in kcal/mol, machine-learned potential, ±0.5 kcal/mol)

Nc1cccc(Br)n1 + F → Fc1cccc(Br)n1 + N: ΔH 9.2 kcal/mol
  broken: C-N in Nc1cccc(Br)n1 106.5, F-H in F 136.3
  formed: C-F in Fc1cccc(Br)n1 126.4, N-H in N 107.2

Nc1cccc(Cl)n1 + N → NN + Clc1ccccn1: ΔH 39.9 kcal/mol
  broken: N-C in Nc1cccc(Cl)n1 106.4, N-H in N 107.2
  formed: N-N in NN 65.4, C-H in Clc1ccccn1 108.3